**Bonds broken and formed, calculated (gas phase, 298.15 K, bond dissociation enthalpies in kcal/mol, machine-learned potential, ±0.5 kcal/mol)**

C=C=CCC=C + N → C=CCC=C=CN + [H][H]: ΔH 16.1 kcal/mol
  broken: C-H in C=C=CCC=C 90.1, N-H in N 107.2
  formed: C-N in C=CCC=C=CN 77.1, H-H in [H][H] 104.1

C#CCC=CC=CCO + O → C#CCC=CC=CC(O)O + [H][H]: ΔH 10.8 kcal/mol
  broken: C-H in C#CCC=CC=CCO 77.3, O-H in O 118.6
  formed: C-O in C#CCC=CC=CC(O)O 81.0, H-H in [H][H] 104.1